Computed enthalpies of isomers (isolated molecules, 298.15 K, machine-learned potential, ±3 kJ/mol)

C13H16O2

{"isomer": "CC(=O)O[C@@H]1CCC[C@@H]1c1ccccc1", "delta_h_relative_to_the_lowest_isomer_listed_kj_per_mol": 46.8}
{"isomer": "O=C(O)[C@@H]1CCC[C@H]1Cc1ccccc1", "delta_h_relative_to_the_lowest_isomer_listed_kj_per_mol": 18.7}
{"isomer": "O=C(O)[C@@H]1CCC[C@H](c2ccccc2)C1", "delta_h_relative_to_the_lowest_isomer_listed_kj_per_mol": 0.1}
{"isomer": "O=C(O)[C@H]1CC[C@H](c2ccccc2)CC1", "delta_h_relative_to_the_lowest_isomer_listed_kj_per_mol": 0.0}

C8H6BrNO2S

{"isomer": "CS(=O)(=O)c1ccc(C#N)cc1Br", "delta_h_relative_to_the_lowest_isomer_listed_kj_per_mol": 138.0}
{"isomer": "CS(=O)(=O)c1cc(Br)ccc1C#N", "delta_h_relative_to_the_lowest_isomer_listed_kj_per_mol": 133.4}
{"isomer": "O=C1NC(=O)[C@@H](c2cccs2)[C@@H]1Br", "delta_h_relative_to_the_lowest_isomer_listed_kj_per_mol": 0.0}